# Calculated isomers (isolated molecules, 298.15 K)

## C11H14O3 (±0.2 kcal/mol)

isomer: ΔH relative to the lowest isomer listed (kcal/mol)
CC(=O)C/C=C/C=C\C=C\CC(=O)O: 1.6
CC(=O)C/C=C/C=C/C=C\CC(=O)O: 1.3
CC(=O)C/C=C/C=C\C=C/CC(=O)O: 0.0
CC(=O)C/C=C/C=C/C=C/CC(=O)O: 0.0

## C10H16N4O4S (±0.8 kcal/mol)

COC(=O)CCO[C@](Cc1ccnnn1)(NO)SC: 29.9
COc1cc(N(C)C)c2c(n1)[C@](NO)(S(N)(=O)=O)C2: 14.2
COC[C@H]1c2nnncc2O[C@@H]1S(=O)(=O)NC(C)C: 13.2
CC(C)[C@H](C(=O)OCN)c1nc([N+](=O)[O-])sc1CN: 4.4
CN1CC[C@](CO)(OCc2nnsn2)OC[C@H]1C=O: 0.9
C=CN1CCCC[C@]1(Oc1n[nH]nc1O)S(C)(=O)=O: 0.0

## C9H11NOS (±0.5 kcal/mol)

C=C[C@H](c1ccncc1)[S@@](C)=O: 4.5
CS/C=C/OCc1ccncc1: 0.0

## C17H19N3O2S (±1 kcal/mol)

C#C[C@H](O[C@@H]1CSC[C@H]1[C@H](O)c1ccc(C)cc1)n1cncn1: 54.6
COC(=O)c1cccc2c(N[C@H]3SCC[C@@H]4NC[C@H]34)nccc12: 9.5
O=C(Nc1cnccn1)[C@H](Oc1ccccc1)[C@H]1CCCSC1: 0.0